Calculated conformers (gas phase, atoms numbered as in the SMILES, hydrogens last, ±0.1 kcal/mol)

CS(=O)(=O)c1c[nH]c(NCn2ccnc2)n1:

conformer: shape | ΔE (kcal/mol)
1: C1-S2-C5-C6 119°; N7-C8-N9-C10 165°; C8-N9-C10-N11 -77°; N9-C10-N11-C12 79° | 0.00
2: C1-S2-C5-C6 116°; N7-C8-N9-C10 -173°; C8-N9-C10-N11 73°; N9-C10-N11-C12 80° | 0.18
3: C1-S2-C5-C6 120°; N7-C8-N9-C10 65°; C8-N9-C10-N11 -67°; N9-C10-N11-C12 -55° | 0.33
4: C1-S2-C5-C6 121°; N7-C8-N9-C10 48°; C8-N9-C10-N11 -73°; N9-C10-N11-C12 122° | 1.08
5: C1-S2-C5-C6 -116°; N7-C8-N9-C10 177°; C8-N9-C10-N11 -78°; N9-C10-N11-C12 -69° | 1.37

CS(=O)(=O)c1c[nH]c(NO)c1OC[C@@H]1C[C@@H]2CCCCS[C@H]2CS1:

1: C1-S2-C5-C6 -124°; N7-C8-N9-O10 -65°; C8-N9-O10-H31 -112°; C8-C11-O12-C13 -35°; C11-O12-C13-C14 -60°; C13 on C14 equatorial; C17 on C16 equatorial; S21 on C22 equatorial | 0.00
2: C1-S2-C5-C6 -114°; N7-C8-N9-O10 77°; C8-N9-O10-H31 -135°; C8-C11-O12-C13 -104°; C11-O12-C13-C14 71°; C13 on C14 equatorial; C17 on C16 equatorial; S21 on C22 equatorial | 0.40
3: C1-S2-C5-C6 -112°; N7-C8-N9-O10 70°; C8-N9-O10-H31 -137°; C8-C11-O12-C13 -98°; C11-O12-C13-C14 168°; C13 on C14 equatorial; C17 on C16 equatorial; S21 on C22 equatorial | 2.76
4: C1-S2-C5-C6 -114°; N7-C8-N9-O10 -88°; C8-N9-O10-H31 130°; C8-C11-O12-C13 -119°; C11-O12-C13-C14 136°; C13 on C14 equatorial; C17 on C16 equatorial; S21 on C22 equatorial | 4.20
5: C1-S2-C5-C6 -116°; N7-C8-N9-O10 88°; C8-N9-O10-H31 52°; C8-C11-O12-C13 -106°; C11-O12-C13-C14 -176°; C13 on C14 equatorial; C17 on C16 equatorial; S21 on C22 equatorial | 4.66

CS(=O)(=O)c1c[nH]c(NO)c1OC[C@@H]1C[C@H]2CCCCS[C@@H]2CS1:

1: C1-S2-C5-C6 114°; N7-C8-N9-O10 79°; C8-N9-O10-H31 -135°; C8-C11-O12-C13 90°; C11-O12-C13-C14 -149°; C13 on C14 axial; C17 on C16 equatorial; S21 on C22 equatorial | 0.00
2: C1-S2-C5-C6 123°; N7-C8-N9-O10 34°; C8-N9-O10-H31 109°; C8-C11-O12-C13 38°; C11-O12-C13-C14 92°; C13 on C14 axial; C17 on C16 equatorial; S21 on C22 equatorial | 0.51
3: C1-S2-C5-C6 116°; N7-C8-N9-O10 -80°; C8-N9-O10-H31 134°; C8-C11-O12-C13 102°; C11-O12-C13-C14 -179°; C13 on C14 axial; C17 on C16 equatorial; S21 on C22 equatorial | 0.73
4: C1-S2-C5-C6 114°; N7-C8-N9-O10 81°; C8-N9-O10-H31 -134°; C8-C11-O12-C13 88°; C11-O12-C13-C14 -151°; C13 on C14 axial; C17 on C16 equatorial; S21 on C22 equatorial | 2.26
5: C1-S2-C5-C6 -112°; N7-C8-N9-O10 88°; C8-N9-O10-H31 -132°; C8-C11-O12-C13 -100°; C11-O12-C13-C14 144° | 5.53

CS(=O)(=O)c1c[nH]c(NO)c1OC[C@@H]1C[C@H]2CCCCS[C@H]2CS1:

1: C1-S2-C5-C6 123°; N7-C8-N9-O10 -91°; C8-N9-O10-H31 130°; C8-C11-O12-C13 111°; C11-O12-C13-C14 -177°; C13 on C14 axial; C17 on C16 equatorial; S21 on C22 axial | 0.00
2: C1-S2-C5-C6 -92°; N7-C8-N9-O10 -79°; C8-N9-O10-H31 135°; C8-C11-O12-C13 115°; C11-O12-C13-C14 -143°; C13 on C14 axial; C17 on C16 equatorial; S21 on C22 axial | 1.08
3: C1-S2-C5-C6 113°; N7-C8-N9-O10 72°; C8-N9-O10-H31 56°; C8-C11-O12-C13 -71°; C11-O12-C13-C14 147°; C13 on C14 axial; C17 on C16 equatorial; S21 on C22 axial | 2.42
4: C1-S2-C5-C6 115°; N7-C8-N9-O10 94°; C8-N9-O10-H31 -130°; C8-C11-O12-C13 94°; C11-O12-C13-C14 170° | 2.86

CS(=O)(=O)c1c[nH]cc1/C=C/c1nnno1:

1: C1-S2-C5-C6 111°; C8-C9-C10-C11 168°; C10-C11-C12-N13 -1° | 0.00
2: C1-S2-C5-C6 -104°; C8-C9-C10-C11 19°; C10-C11-C12-N13 -180° | 0.48

CS(=O)(=O)c1cc(Br)ccc1S[C@@H]1N[C@@H]2CC[C@@H](NN)C[C@H]2N1:

1: C1-S2-C5-C6 120°; C10-C11-S12-C13 77°; C11-S12-C13-N14 84°; C17-C18-N19-N20 -70°; C18-N19-N20-H39 -88°; N14 on C15 equatorial; N19 on C18 equatorial; N23 on C22 equatorial; hydrogen bond N14-H···O4 2.00 Å | 0.00
2: C1-S2-C5-C6 120°; C10-C11-S12-C13 77°; C11-S12-C13-N14 85°; C17-C18-N19-N20 -71°; C18-N19-N20-H39 -87°; N14 on C15 equatorial; N19 on C18 equatorial; N23 on C22 equatorial; hydrogen bond N14-H···O3 2.00 Å | 0.00
3: C1-S2-C5-C6 117°; C10-C11-S12-C13 109°; C11-S12-C13-N14 -22°; C17-C18-N19-N20 -176°; C18-N19-N20-H39 -89°; N14 on C15 equatorial; N19 on C18 equatorial; N23 on C22 equatorial | 1.26
4: C1-S2-C5-C6 -118°; C10-C11-S12-C13 -74°; C11-S12-C13-N14 -56°; C17-C18-N19-N20 58°; C18-N19-N20-H39 -91°; N14 on C15 equatorial; N19 on C18 equatorial; N23 on C22 equatorial; hydrogen bond N14-H···O4 2.06 Å | 1.74
5: C1-S2-C5-C6 115°; C10-C11-S12-C13 99°; C11-S12-C13-N14 -88°; C17-C18-N19-N20 -72°; C18-N19-N20-H39 87°; N14 on C15 equatorial; N19 on C18 equatorial; N23 on C22 equatorial | 2.36